**Computed bond lengths and angles (isolated molecules, atoms numbered as in the SMILES, hydrogens last)**

C[S@@](=O)[C@H]1C[C@@H]1c1ccc(F)cc1

| bond | length (Å) |
| --- | --- |
| C1-S2 | 1.796 |
| S2=O3 | 1.484 |
| S2-C4 | 1.788 |
| C4-C5 | 1.500 |
| C5-C6 | 1.503 |
| C6-C7 | 1.490 |
| C7:C8 | 1.394 |
| C8:C9 | 1.391 |
| C9:C10 | 1.382 |
| C10-F11 | 1.343 |
| C10:C12 | 1.383 |
| C12:C13 | 1.390 |
| C6-C4 | 1.500 |
| C13:C7 | 1.395 |
| C1-H14 | 1.087 |
| C1-H15 | 1.088 |
| C1-H16 | 1.089 |
| C4-H17 | 1.082 |
| C5-H18 | 1.080 |
| C5-H19 | 1.080 |
| C6-H20 | 1.085 |
| C8-H21 | 1.082 |
| C9-H22 | 1.080 |
| C12-H23 | 1.080 |
| C13-H24 | 1.082 |

| angle | value (degrees) |
| --- | --- |
| C1-S2-O3 | 106.4 |
| C1-S2-C4 | 96.0 |
| O3-S2-C4 | 106.1 |
| S2-C4-C5 | 116.6 |
| S2-C4-C6 | 117.9 |
| C5-C4-C6 | 60.1 |
| C4-C5-C6 | 59.9 |
| C5-C6-C7 | 121.3 |
| C5-C6-C4 | 59.9 |
| C7-C6-C4 | 119.8 |
| C6-C7-C8 | 120.6 |
| C6-C7-C13 | 120.8 |
| C8-C7-C13 | 118.6 |
| C7-C8-C9 | 121.1 |

C[S@@](=O)[C@H]1C[C@H]1c1ccc(F)cc1

| bond | length (Å) |
| --- | --- |
| C1-S2 | 1.796 |
| S2=O3 | 1.483 |
| S2-C4 | 1.776 |
| C4-C5 | 1.506 |
| C5-C6 | 1.500 |
| C6-C7 | 1.493 |
| C7:C8 | 1.393 |
| C8:C9 | 1.391 |
| C9:C10 | 1.382 |
| C10-F11 | 1.344 |
| C10:C12 | 1.383 |
| C12:C13 | 1.389 |
| C6-C4 | 1.507 |
| C13:C7 | 1.396 |
| C1-H14 | 1.087 |
| C1-H15 | 1.088 |
| C1-H16 | 1.088 |
| C4-H17 | 1.083 |
| C5-H18 | 1.079 |
| C5-H19 | 1.082 |
| C6-H20 | 1.083 |
| C8-H21 | 1.082 |
| C9-H22 | 1.080 |
| C12-H23 | 1.080 |
| C13-H24 | 1.081 |

| angle | value (degrees) |
| --- | --- |
| C1-S2-O3 | 106.2 |
| C1-S2-C4 | 95.6 |
| O3-S2-C4 | 107.5 |
| S2-C4-C5 | 117.5 |
| S2-C4-C6 | 118.2 |
| C5-C4-C6 | 59.7 |
| C4-C5-C6 | 60.2 |
| C5-C6-C7 | 120.5 |
| C5-C6-C4 | 60.1 |
| C7-C6-C4 | 121.5 |
| C6-C7-C8 | 120.6 |
| C6-C7-C13 | 120.4 |
| C8-C7-C13 | 119.0 |
| C7-C8-C9 | 121.0 |

C[S@@](=O)[C@H]1C[C@H]1c1ccc(N)cc1

| bond | length (Å) |
| --- | --- |
| C1-S2 | 1.797 |
| S2=O3 | 1.483 |
| S2-C4 | 1.775 |
| C4-C5 | 1.506 |
| C5-C6 | 1.501 |
| C6-C7 | 1.492 |
| C7:C8 | 1.396 |
| C8:C9 | 1.387 |
| C9:C10 | 1.396 |
| C10-N11 | 1.397 |
| C10:C12 | 1.395 |
| C12:C13 | 1.389 |
| C6-C4 | 1.508 |
| C13:C7 | 1.393 |
| C1-H14 | 1.088 |
| C1-H15 | 1.087 |
| C1-H16 | 1.088 |
| C4-H17 | 1.083 |
| C5-H18 | 1.082 |
| C5-H19 | 1.079 |
| C6-H20 | 1.083 |
| C8-H21 | 1.082 |
| C9-H22 | 1.082 |
| N11-H23 | 1.006 |
| N11-H24 | 1.006 |
| C12-H25 | 1.083 |
| C13-H26 | 1.082 |

| angle | value (degrees) |
| --- | --- |
| C1-S2-O3 | 106.0 |
| C1-S2-C4 | 95.5 |
| O3-S2-C4 | 107.5 |
| S2-C4-C5 | 117.8 |
| S2-C4-C6 | 118.4 |
| C5-C4-C6 | 59.7 |
| C4-C5-C6 | 60.2 |
| C5-C6-C7 | 120.2 |
| C5-C6-C4 | 60.1 |
| C7-C6-C4 | 121.3 |
| C6-C7-C8 | 120.8 |
| C6-C7-C13 | 121.0 |
| C8-C7-C13 | 118.2 |
| C7-C8-C9 | 120.9 |

C[S@@](=O)[C@@H]1C[C@H]1c1ccccc1

| bond | length (Å) |
| --- | --- |
| C1-S2 | 1.795 |
| S2=O3 | 1.484 |
| S2-C4 | 1.787 |
| C4-C5 | 1.502 |
| C5-C6 | 1.502 |
| C6-C7 | 1.490 |
| C7:C8 | 1.393 |
| C8:C9 | 1.391 |
| C9:C10 | 1.390 |
| C10:C11 | 1.391 |
| C11:C12 | 1.390 |
| C6-C4 | 1.500 |
| C12:C7 | 1.395 |
| C1-H13 | 1.089 |
| C1-H14 | 1.088 |
| C1-H15 | 1.087 |
| C4-H16 | 1.082 |
| C5-H17 | 1.080 |
| C5-H18 | 1.081 |
| C6-H19 | 1.084 |
| C8-H20 | 1.082 |
| C9-H21 | 1.081 |
| C10-H22 | 1.081 |
| C11-H23 | 1.081 |
| C12-H24 | 1.083 |

| angle | value (degrees) |
| --- | --- |
| C1-S2-O3 | 106.5 |
| C1-S2-C4 | 96.3 |
| O3-S2-C4 | 106.2 |
| S2-C4-C5 | 118.4 |
| S2-C4-C6 | 116.5 |
| C5-C4-C6 | 60.1 |
| C4-C5-C6 | 59.9 |
| C5-C6-C7 | 121.1 |
| C5-C6-C4 | 60.0 |
| C7-C6-C4 | 119.3 |
| C6-C7-C8 | 120.8 |
| C6-C7-C12 | 120.4 |
| C8-C7-C12 | 118.9 |
| C7-C8-C9 | 120.6 |

C[S@@](=O)[C@H]1C[C@@H]1c1ccccc1

| bond | length (Å) |
| --- | --- |
| C1-S2 | 1.795 |
| S2=O3 | 1.484 |
| S2-C4 | 1.787 |
| C4-C5 | 1.499 |
| C5-C6 | 1.501 |
| C6-C7 | 1.490 |
| C7:C8 | 1.397 |
| C8:C9 | 1.389 |
| C9:C10 | 1.392 |
| C10:C11 | 1.389 |
| C11:C12 | 1.392 |
| C6-C4 | 1.504 |
| C12:C7 | 1.393 |
| C1-H13 | 1.089 |
| C1-H14 | 1.088 |
| C1-H15 | 1.087 |
| C4-H16 | 1.082 |
| C5-H17 | 1.081 |
| C5-H18 | 1.080 |
| C6-H19 | 1.084 |
| C8-H20 | 1.083 |
| C9-H21 | 1.081 |
| C10-H22 | 1.081 |
| C11-H23 | 1.081 |
| C12-H24 | 1.082 |

| angle | value (degrees) |
| --- | --- |
| C1-S2-O3 | 106.3 |
| C1-S2-C4 | 96.3 |
| O3-S2-C4 | 106.2 |
| S2-C4-C5 | 116.5 |
| S2-C4-C6 | 118.4 |
| C5-C4-C6 | 60.0 |
| C4-C5-C6 | 60.1 |
| C5-C6-C7 | 121.8 |
| C5-C6-C4 | 59.9 |
| C7-C6-C4 | 119.2 |
| C6-C7-C8 | 119.9 |
| C6-C7-C12 | 121.4 |
| C8-C7-C12 | 118.7 |
| C7-C8-C9 | 120.8 |

C[S@@](=O)[C@@H]1C[C@@H]1c1cccs1

| bond | length (Å) |
| --- | --- |
| C1-S2 | 1.795 |
| S2=O3 | 1.482 |
| S2-C4 | 1.780 |
| C4-C5 | 1.499 |
| C5-C6 | 1.499 |
| C6-C7 | 1.479 |
| C7:C8 | 1.367 |
| C8:C9 | 1.422 |
| C9:C10 | 1.364 |
| C10:S11 | 1.713 |
| C6-C4 | 1.518 |
| S11:C7 | 1.725 |
| C1-H12 | 1.087 |
| C1-H13 | 1.089 |
| C1-H14 | 1.089 |
| C4-H15 | 1.083 |
| C5-H16 | 1.078 |
| C5-H17 | 1.081 |
| C6-H18 | 1.082 |
| C8-H19 | 1.079 |
| C9-H20 | 1.079 |
| C10-H21 | 1.076 |

| angle | value (degrees) |
| --- | --- |
| C1-S2-O3 | 106.4 |
| C1-S2-C4 | 96.1 |
| O3-S2-C4 | 106.8 |
| S2-C4-C5 | 116.1 |
| S2-C4-C6 | 120.1 |
| C5-C4-C6 | 59.6 |
| C4-C5-C6 | 60.8 |
| C5-C6-C7 | 120.6 |
| C5-C6-C4 | 59.6 |
| C7-C6-C4 | 121.8 |
| C6-C7-C8 | 129.3 |
| C6-C7-S11 | 120.1 |
| C8-C7-S11 | 110.6 |
| C7-C8-C9 | 113.1 |